Computed reaction energies (gas phase, 298.15 K, ±2 kJ/mol)

reaction	ΔH (kJ/mol)	Gibbs energy of reaction (kJ/mol)
C=C(C)C(O)C=CC(O)O = C=C(C)C(O)C=CC=O + water, O	12.7	-41.5
C=CCCC=N = C#CCCC=N + hydrogen, [H][H]	169.3	131.9
CBC + ethanol, CCO = CBCCO + methane, C	-4.6	2.8
COC1CCC1CCl + hydrogen chloride, Cl = COC1CCC1C + chlorine, ClCl	120.4	119.2
O=[N+]([O-])c1ncc2ccoc2n1 + water, O = c1ncc2ccoc2n1 + nitric acid, O[N+](=O)[O-]	100.3	95.0
CCOC(F)(F)F + Cc1nnc(F)o1 = CC(OC(F)(F)F)c1nnc(F)o1 + methane, C	5.3	18.0